## Computed bond lengths and angles of CC(=O)/C=C/C(=O)CC(C)C (gas phase, atoms numbered as in the SMILES, hydrogens last)

bond: length (Å)
C1-C2: 1.506
C2=O3: 1.215
C2-C4: 1.485
C4=C5: 1.339
C5-C6: 1.487
C6=O7: 1.216
C6-C8: 1.512
C8-C9: 1.523
C9-C10: 1.524
C9-C11: 1.523

angle: value (degrees)
C1-C2-O3: 121.8
C1-C2-C4: 119.2
O3-C2-C4: 119.0
C2-C4-C5: 124.2
C4-C5-C6: 124.8
C5-C6-O7: 118.5
C5-C6-C8: 119.0
O7-C6-C8: 122.4
C6-C8-C9: 114.2
C8-C9-C10: 111.0
C8-C9-C11: 109.8
C10-C9-C11: 110.6